Reaction enthalpies from bond strengths (calculated, isolated molecules, 298.15 K, bond dissociation enthalpies in kJ/mol, ±2 kJ/mol):

NC1CCC(=O)C(Cl)C1 + chloromethane, CCl → CC1CC(N)CCC1=O + chlorine, ClCl: ΔH 79.0 kJ/mol
  broken: C-Cl in NC1CCC(=O)C(Cl)C1 312.4, C-Cl in chloromethane, CCl 349.7
  formed: C-C in CC1CC(N)CCC1=O 341.1, Cl-Cl in chlorine, ClCl 242.0

NC1CCC(=O)C(S)C1 + chloromethane, CCl → CSC1CC(N)CCC1=O + hydrogen chloride, Cl: ΔH -28.0 kJ/mol
  broken: S-H in NC1CCC(=O)C(S)C1 360.6, C-Cl in chloromethane, CCl 349.7
  formed: S-C in CSC1CC(N)CCC1=O 307.2, H-Cl in hydrogen chloride, Cl 431.1

NC1CCC(=O)CC1 + hydrogen bromide, Br → NBr + cyclohexanone, O=C1CCCCC1: ΔH 94.1 kJ/mol
  broken: N-C in NC1CCC(=O)CC1 363.4, Br-H in hydrogen bromide, Br 364.7
  formed: N-Br in NBr 217.8, C-H in cyclohexanone, O=C1CCCCC1 416.2

NCC1CC(C(F)(F)F)CCC1=O + water, O → NCC1CC(O)CCC1=O + fluoroform, FC(F)F: ΔH 66.9 kJ/mol
  broken: C-C in NCC1CC(C(F)(F)F)CCC1=O 418.6, O-H in water, O 496.4
  formed: C-O in NCC1CC(O)CCC1=O 402.0, C-H in fluoroform, FC(F)F 446.1